Bond dissociation enthalpies of CNc1cc(F)ns1, calculated (gas phase, 298.15 K, from a machine-learned potential, ±1.9 kJ/mol):

bond: radicals formed | bond dissociation enthalpy (kJ/mol)
- C-N: methyl radical ([CH3]) + [NH]c1cc(F)ns1 | 299
- C-N: C[NH] + Fc1c[c]sn1 | 439
- C-F: CNc1c[c]ns1 + fluorine atom ([F]) | 525
- C-H: [CH2]Nc1cc(F)ns1 + hydrogen atom ([H]) | 387
- N-H: C[N]c1cc(F)ns1 + hydrogen atom ([H]) | 361
- C-H: CNc1[c]c(F)ns1 + hydrogen atom ([H]) | 495